A distorted molecule: calculated positions (Å) and forces (eV/Å, ±0.009); atoms in the order of the SMILES, hydrogens last

C=CC(=O)CCc1ccccc1

Energy above the relaxed shape: 0.573 eV

24
positions, forces
C -0.357 1.966 3.467 1.729 0.530 0.664
C -1.561 1.540 3.140 1.815 -1.132 -2.606
C -1.812 0.757 1.887 -2.999 -0.162 0.766
O -2.990 0.406 1.667 1.897 0.441 0.149
C -0.714 0.437 0.965 1.124 0.019 -1.780
C -1.150 -0.398 -0.310 1.430 0.778 1.940
C 0.010 -0.704 -1.202 -0.446 0.760 0.256
C 0.382 0.232 -2.168 0.482 -2.050 0.492
C 1.493 -0.094 -2.943 -0.942 3.068 -1.941
C 2.205 -1.212 -2.809 1.860 -2.569 0.722
C 1.860 -2.102 -1.766 1.570 -1.054 -1.334
C 0.762 -1.871 -1.010 -0.896 0.333 1.482
H -0.209 2.527 4.396 -0.018 -0.185 -0.408
H 0.566 1.770 2.879 -0.939 0.115 0.385
H -2.382 1.733 3.705 -2.247 0.480 1.526
H 0.058 -0.129 1.489 0.058 0.034 0.125
H -0.222 1.401 0.665 -0.353 -0.773 0.121
H -1.899 0.151 -0.787 -1.150 0.805 -0.956
H -1.598 -1.265 0.096 -0.491 -1.104 0.150
H -0.218 1.082 -2.368 -0.301 0.719 -0.056
H 1.738 0.588 -3.770 0.015 -0.230 0.419
H 3.083 -1.448 -3.451 -0.887 0.326 0.539
H 2.454 -3.024 -1.640 -0.377 0.627 0.038
H 0.504 -2.521 -0.156 0.065 0.221 -0.692